## Calculated conformers of CO/C(C[SiH3])=N\CCCl (isolated molecules, atoms numbered as in the SMILES, hydrogens last, from a machine-learned potential, ±0.1 kcal/mol)

conformer	shape	energy above the lowest (kcal/mol)
1	C1-O2-C3-C4 1°; O2-C3-C4-Si5 180°; C3-N6-C7-C8 180°; N6-C7-C8-Cl9 180°	0.00
2	C1-O2-C3-C4 -13°; O2-C3-C4-Si5 -178°; C3-N6-C7-C8 -113°; N6-C7-C8-Cl9 68°	0.40
3	C1-O2-C3-C4 6°; O2-C3-C4-Si5 180°; C3-N6-C7-C8 154°; N6-C7-C8-Cl9 -68°	0.55
4	C1-O2-C3-C4 6°; O2-C3-C4-Si5 179°; C3-N6-C7-C8 -85°; N6-C7-C8-Cl9 -177°	0.60
5	C1-O2-C3-C4 -10°; O2-C3-C4-Si5 -86°; C3-N6-C7-C8 177°; N6-C7-C8-Cl9 -180°	1.61